Molecules in contact (computed, isolated molecules, best geometry found, against the relaxed molecules far apart, machine-learned potential, ±0.1 kcal/mol):

| pair | interaction energy (kcal/mol) |
| --- | --- |
| CC#C[S@@](C)=O with c1ccccc1 (benzene) | -5.4 |
| [C-]#[N+]CB(O)O with c1cc[nH]c1 (pyrrole) | -6.7 |